**Calculated molecules in contact (isolated molecules, best geometry found, against the relaxed molecules far apart, machine-learned potential, ±0.1 kcal/mol)**

pair                        binding energy (kcal/mol)  closest contact
CSCO[SiH2]N with CBr        1.3                        H···H 2.49 Å
C=CCCS with CC              2.0                        H···H 2.53 Å
CC#CCl with S               2.5                        C···H 2.62 Å
CCBr with FC(F)F            3.2                        H···F 2.58 Å
CC(N)=O with O=C=O          4.9                        H···O 2.23 Å
C#C/C=C/CS with Clc1ccccc1  5.5                        H···C 2.81 Å
C#CCB(O)O with OC=O         13.1                       O···H 1.74 Å
[F-] with CBr               18.1                       F···H 1.61 Å